Reaction thermochemistry, calculated (gas phase, 298.15 K, ±0.6 kcal/mol)

| reaction | ΔH (kcal/mol) | Gibbs energy of reaction (kcal/mol) |
| --- | --- | --- |
| C=CC(CN)CC(N)=O + Br = CC(Br)C(CN)CC(N)=O | -18.6 | -8.5 |
| CCCC=NCC(N)=O + ClCl = CCCC=NC(Cl)C(N)=O + Cl | -26.7 | -25.7 |
| N#CCC(N)CCO + ClCl = N#CC(Cl)C(N)CCO + Cl | -22.4 | -21.6 |
| CC(C)(C)c1nnns1 + C = CC + CC(C)c1nnns1 | 5.0 | 3.5 |